Geometry (computed, isolated molecules, Å, at the energy minimum)

27
C12H11NO3
H 1.43 2.40 -0.76
H -0.30 2.28 -1.02
H 2.24 1.43 1.78
O -1.23 -0.97 2.74
C -2.05 -0.33 3.65
H 2.89 1.30 -2.24
C -0.18 -0.12 -2.39
O 0.70 0.23 2.54
C -2.88 -1.34 4.38
C 1.30 -1.09 -4.04
H -0.75 -1.67 -3.75
C -0.46 -0.15 2.00
H -1.14 -0.08 -1.90
H -2.22 -2.02 4.92
H 3.29 -0.29 -4.08
C 2.32 -0.25 -3.61
C 0.44 1.03 0.50
N -0.69 0.26 0.80
C 0.60 1.70 -0.82
C 0.84 0.72 -1.95
H -3.54 -0.83 5.07
C 1.28 1.00 1.56
O -2.05 0.86 3.79
H 1.47 -1.79 -4.84
C 2.09 0.65 -2.57
C 0.05 -1.02 -3.42
H -3.45 -1.92 3.67
SMILES: CC(=O)Oc1nc(Cc2ccccc2)co1